Distorted molecules, calculated positions (Å) and forces (eV/Å, ±0.009). Atoms in the order of the SMILES, hydrogens last

C#C[C@H]1CN1c1ccc(C(F)(F)F)cc1:

Energy above the relaxed shape: 1.476 eV

atom  x (Å)   y (Å)   z (Å)   Fx (eV/Å)  Fy (eV/Å)  Fz (eV/Å)
C1    0.975   -3.248  -0.321  6.872      -2.491     -5.908
C2    0.115   -2.915  0.339   -8.413     3.162      6.874
C3    -0.994  -2.464  1.317   3.077      -2.353     -1.280
C4    -0.504  -1.698  2.518   -0.839     0.266      -2.100
N5    -1.355  -1.125  1.395   1.094      2.986      0.979
C6    -0.703  -0.085  0.617   -0.954     -1.963     -1.214
C7    -0.004  0.970   1.150   -0.643     -0.861     -1.260
C8    0.531   1.924   0.320   1.431      1.152      0.377
C9    0.406   1.816   -1.028  -2.577     -0.803     -2.438
C10   0.894   2.907   -1.907  -0.566     -0.588     -2.999
F11   0.151   3.998   -2.072  -1.379     0.109      0.609
F12   1.100   2.478   -3.204  -0.766     -0.696     0.282
F13   2.038   3.345   -1.590  3.474      1.091      2.051
C14   -0.443  0.780   -1.659  2.445      1.275      4.207
C15   -0.881  -0.205  -0.790  -0.546     0.956      -0.181
H16   1.717   -3.478  -1.063  -0.252     -0.017     0.513
H17   -1.769  -3.207  1.463   -0.064     0.188      -0.196
H18   0.532   -1.406  2.581   0.017      -0.016     -0.237
H19   -1.060  -1.769  3.393   -0.608     -0.260     1.475
H20   0.135   1.030   2.158   0.287      0.166      2.547
H21   1.161   2.745   0.733   -0.696     -0.708     -0.285
H22   -0.548  0.796   -2.684  -0.404     -0.203     -1.906
H23   -1.518  -0.978  -1.182  0.012      -0.396     0.090

C=C(/C=C/CCO)CCl:

Energy above the relaxed shape: 0.418 eV

atom  x (Å)   y (Å)   z (Å)   Fx (eV/Å)  Fy (eV/Å)  Fz (eV/Å)
C1    -2.422  0.304   1.796   0.800      1.586      -2.135
C2    -1.582  0.560   0.729   -1.554     1.016      1.968
C3    -0.676  -0.428  0.246   -0.180     -1.872     1.806
C4    0.233   -0.274  -0.688  1.280      0.887      -2.870
C5    1.200   -1.355  -1.171  1.294      3.103      1.039
C6    2.655   -0.918  -0.732  -0.538     0.034      -1.142
O7    2.784   -0.859  0.660   0.916      -0.737     -0.067
C8    -1.570  1.945   0.148   0.036      0.332      0.082
Cl9   -2.248  1.899   -1.520  0.013      0.155      -0.057
H10   -3.142  1.054   2.137   0.401      -0.329     -0.046
H11   -2.423  -0.654  2.221   -0.097     -1.103     0.638
H12   -0.711  -1.389  0.817   -0.022     0.684      -0.699
H13   0.271   0.718   -1.255  0.049      -1.463     0.811
H14   1.007   -2.254  -0.699  -0.543     -1.905     0.912
H15   1.193   -1.482  -2.228  -0.188     0.035      -0.868
H16   3.375   -1.667  -1.094  -0.194     0.326      0.172
H17   2.910   0.073   -1.189  -0.209     -0.724     0.183
H18   2.070   -0.350  0.995   -0.907     0.667      0.442
H19   -2.243  2.601   0.730   0.554      -0.275     -0.352
H20   -0.548  2.390   0.057   -0.909     -0.418     0.182